## Computed bond dissociation enthalpies (isolated molecules, 298.15 K, ±2 kJ/mol)

### O=C(O)c1ccc(F)cn1

bond	radicals formed	bond dissociation enthalpy (kJ/mol)
C-F	O=C(O)c1cc[c]cn1 + [F]	526.3
C-H	O=C(O)c1[c]cc(F)cn1 + [H]	485.0
C-H	O=C(O)c1c[c]c(F)cn1 + [H]	482.7
O-H	[O]C(=O)c1ccc(F)cn1 + [H]	471.0
C-O	O=[C]c1ccc(F)cn1 + [OH]	470.5
C-H	O=C(O)c1ccc(F)[c]n1 + [H]	461.7
C-C	O=[C]O + Fc1cc[c]nc1	431.9

### O=C(O)c1ccc(O)cn1

bond	radicals formed	bond dissociation enthalpy (kJ/mol)
C-H	O=C(O)c1[c]cc(O)cn1 + [H]	483.9
C-H	O=C(O)c1c[c]c(O)cn1 + [H]	474.5
C-O	O=C(O)c1cc[c]cn1 + [OH]	470.7
O-H	[O]C(=O)c1ccc(O)cn1 + [H]	469.5
C-O	O=[C]c1ccc(O)cn1 + [OH]	469.5
C-H	O=C(O)c1ccc(O)[c]n1 + [H]	452.8
C-C	O=[C]O + Oc1cc[c]nc1	435.6
O-H	[O]c1ccc(C(=O)O)nc1 + [H]	377.9

### O=C(O)c1ccc([N+](=O)[O-])cn1

bond	radicals formed	bond dissociation enthalpy (kJ/mol)
C-H	O=C(O)c1[c]cc([N+](=O)[O-])cn1 + [H]	488.0
C-H	O=C(O)c1c[c]c([N+](=O)[O-])cn1 + [H]	484.9
O-H	[O]C(=O)c1ccc([N+](=O)[O-])cn1 + [H]	473.0
C-O	O=[C]c1ccc([N+](=O)[O-])cn1 + [OH]	471.6
C-H	O=C(O)c1ccc([N+](=O)[O-])[c]n1 + [H]	465.9
C-C	O=[C]O + O=[N+]([O-])c1cc[c]nc1	424.4
C-N	O=C(O)c1cc[c]cn1 + O=[N+][O-]	294.7

### O=C(O)c1ccc([N+](=O)[O-])nc1

bond	radicals formed	bond dissociation enthalpy (kJ/mol)
C-H	O=C(O)c1c[c]c([N+](=O)[O-])nc1 + [H]	484.1
C-H	O=C(O)c1[c]cc([N+](=O)[O-])nc1 + [H]	479.8
O-H	[O]C(=O)c1ccc([N+](=O)[O-])nc1 + [H]	466.9
C-O	O=[C]c1ccc([N+](=O)[O-])nc1 + [OH]	463.1
C-H	O=C(O)c1[c]nc([N+](=O)[O-])cc1 + [H]	460.1
C-C	O=[C]O + O=[N+]([O-])c1cc[c]cn1	444.5
C-N	O=C(O)c1cc[c]nc1 + O=[N+][O-]	272.5

### O=Cc1ccc(Br)nc1

bond	radicals formed	bond dissociation enthalpy (kJ/mol)
C-H	O=Cc1c[c]c(Br)nc1 + [H]	479.3
C-H	O=Cc1[c]cc(Br)nc1 + [H]	475.9
C-H	O=Cc1[c]nc(Br)cc1 + [H]	453.6
C-C	[CH]=O + Brc1cc[c]cn1	415.0
C-H	O=[C]c1ccc(Br)nc1 + [H]	382.3
C-Br	O=Cc1cc[c]nc1 + [Br]	324.1

### O=Cc1ccc(C(=O)O)cn1

bond	radicals formed	bond dissociation enthalpy (kJ/mol)
C-H	O=Cc1[c]cc(C(=O)O)cn1 + [H]	483.5
C-H	O=Cc1c[c]c(C(=O)O)cn1 + [H]	476.0
O-H	[O]C(=O)c1ccc(C=O)nc1 + [H]	464.3
C-O	O=[C]c1ccc(C=O)nc1 + [OH]	461.3
C-H	O=Cc1ccc(C(=O)O)[c]n1 + [H]	456.5
C-C	O=Cc1cc[c]cn1 + O=[C]O	443.8
C-H	O=[C]c1ccc(C(=O)O)cn1 + [H]	392.2
C-C	[CH]=O + O=C(O)c1cc[c]nc1	390.9